## Calculated electron affinities of radicals (isolated molecules, 298.15 K, machine-learned potential, ±0.02 eV)

| radical | anion | electron affinity (eV) |
| --- | --- | --- |
| CS(=O)(=O)C1CC(O)C[CH]C1=O | CS(=O)(=O)C1CC(O)C[CH-]C1=O | 2.486 |
| [CH2]S(=O)(=O)C1CC(O)CCC1=O | [CH2-]S(=O)(=O)C1CC(O)CCC1=O | 2.825 |
| CS(=O)(=O)C1CC([O])CCC1=O | CS(=O)(=O)C1CC([O-])CCC1=O | 2.860 |
| CS(=O)(=O)[C]1CC(O)CCC1=O | CS(=O)(=O)[C-]1CC(O)CCC1=O | 3.090 |